## Computed reaction enthalpies from bond strengths (isolated molecules, 298.15 K, bond dissociation enthalpies in kJ/mol, ±3 kJ/mol)

NC(=O)c1ccc2ccc(CO)nc2c1 + C -> CCc1ccc2ccc(C(N)=O)cc2n1 + O: ΔH -32.9 kJ/mol
  broken: C-O in NC(=O)c1ccc2ccc(CO)nc2c1 354.4, C-H in C 438.0
  formed: C-C in CCc1ccc2ccc(C(N)=O)cc2n1 328.9, O-H in O 496.4

NC(=O)c1ccc2ccc(F)cc2n1 + Cl -> NC(=O)c1ccc2c(Cl)cc(F)cc2n1 + [H][H]: ΔH 67.7 kJ/mol
  broken: C-H in NC(=O)c1ccc2ccc(F)cc2n1 475.3, Cl-H in Cl 431.1
  formed: C-Cl in NC(=O)c1ccc2c(Cl)cc(F)cc2n1 403.3, H-H in [H][H] 435.4

NC(=O)c1ccc2ccc(O)cc2n1 + C -> CNC(=O)c1ccc2ccc(O)cc2n1 + [H][H]: ΔH 73.9 kJ/mol
  broken: N-H in NC(=O)c1ccc2ccc(O)cc2n1 485.3, C-H in C 438.0
  formed: N-C in CNC(=O)c1ccc2ccc(O)cc2n1 414.0, H-H in [H][H] 435.4

NC(=O)c1ccc2ccc(O)nc2c1 + [H][H] -> O=Cc1ccc2ccc(O)nc2c1 + N: ΔH 16.2 kJ/mol
  broken: C-N in NC(=O)c1ccc2ccc(O)nc2c1 411.5, H-H in [H][H] 435.4
  formed: C-H in O=Cc1ccc2ccc(O)nc2c1 382.1, N-H in N 448.6

NC(=O)c1ccc2ccc(S)nc2c1 + N -> NC(=O)c1ccc2ccc(N)nc2c1 + S: ΔH -18.3 kJ/mol
  broken: C-S in NC(=O)c1ccc2ccc(S)nc2c1 354.8, N-H in N 448.6
  formed: C-N in NC(=O)c1ccc2ccc(N)nc2c1 441.2, S-H in S 380.5